## Reaction thermochemistry, computed (isolated molecules, 298.15 K, machine-learned potential, ±0.03 eV)

| reaction | type | reaction enthalpy (eV) | Gibbs energy of reaction (eV) |
| --- | --- | --- | --- |
| CCc1ccc(C(N)=O)s1 + ClCl = NC(=O)c1ccc(CCCl)s1 + Cl | chlorination of a saturated carbon | -1.223 | -1.205 |
| CCc1ccc(C(N)=O)s1 + ClCl = CC(Cl)c1ccc(C(N)=O)s1 + Cl | chlorination of a saturated carbon | -1.269 | -1.233 |
| CC(C)CNS(=O)(=O)CN(C)C + C = CCC + CCNS(=O)(=O)CN(C)C | exchange of groups with methane | 0.203 | 0.088 |
| CC(C)CNS(=O)(=O)CN(C)C + C = CC(C)C + CNS(=O)(=O)CN(C)C | exchange of groups with methane | 0.208 | 0.109 |